## Computed conformers of NCCC(=O)C[C@H](O)[N+](=O)[O-] (gas phase, atoms numbered as in the SMILES, hydrogens last, ±0.1 kcal/mol)

| conformer | shape | ΔE (kcal/mol) |
| --- | --- | --- |
| 1 | H12-N1-C2-C3 179°; N1-C2-C3-C4 66°; C2-C3-C4-O5 95°; C3-C4-C6-C7 121°; C4-C6-C7-O8 -56°; hydrogen bond O8-H···N1 1.84 Å | 0.00 |
| 2 | H12-N1-C2-C3 167°; N1-C2-C3-C4 65°; C2-C3-C4-O5 7°; C3-C4-C6-C7 -146°; C4-C6-C7-O8 -167° | 0.93 |
| 3 | H12-N1-C2-C3 174°; N1-C2-C3-C4 -177°; C2-C3-C4-O5 2°; C3-C4-C6-C7 119°; C4-C6-C7-O8 55°; hydrogen bond O8-H···O5 1.93 Å | 1.75 |
| 4 | H12-N1-C2-C3 81°; N1-C2-C3-C4 -64°; C2-C3-C4-O5 -83°; C3-C4-C6-C7 -167°; C4-C6-C7-O8 -160°; hydrogen bond N1-H···O10 2.23 Å | 1.92 |
| 5 | H12-N1-C2-C3 70°; N1-C2-C3-C4 176°; C2-C3-C4-O5 -8°; C3-C4-C6-C7 154°; C4-C6-C7-O8 56°; hydrogen bond O8-H···O5 1.95 Å | 2.09 |